# Computed reaction thermochemistry (gas phase, 298.15 K, machine-learned potential, ±0.03 eV)

| reaction | type | ΔH (eV) | Gibbs energy of reaction (eV) |
| --- | --- | --- | --- |
| CCCC(C)(C)S + ClCl (chlorine) → CCC(Cl)C(C)(C)S + Cl (hydrogen chloride) | chlorination of a saturated carbon | -1.340 | -1.296 |
| CCCC(C)(C)[N+](=O)[O-] + ClCl (chlorine) → CC(Cl)CC(C)(C)[N+](=O)[O-] + Cl (hydrogen chloride) | chlorination of a saturated carbon | -1.286 | -1.231 |
| CCCC(C)(C)c1ccccc1 + ClCl (chlorine) → CCCC(C)(C)c1cccc(Cl)c1 + Cl (hydrogen chloride) | chlorination of the aromatic ring | -1.299 | -1.270 |
| CN(C)C(C)(C)C + ClCl (chlorine) → CN(C)C(C)(C)CCl + Cl (hydrogen chloride) | chlorination of a saturated carbon | -1.220 | -1.174 |
| CN(C)C(C)(C)CBr + C (methane) → CBr (bromomethane) + CN(C)C(C)(C)C | exchange of groups with methane | 0.159 | 0.077 |
| CN(C)C(C)(C)CC(=O)O → CN(C)C(C)(C)C + O=C=O (carbon dioxide) | loss of carbon dioxide | -0.176 | -0.690 |